**Reaction enthalpies from bond strengths, computed (isolated molecules, 298.15 K, bond dissociation enthalpies in kJ/mol, from a machine-learned potential, ±1.8 kJ/mol)**

CC=C[N+](=O)[O-] + methane, C -> CCC=C[N+](=O)[O-] + hydrogen, [H][H]: ΔH 54 kJ/mol
  broken: C-H in CC=C[N+](=O)[O-] 363, C-H in methane, C 438
  formed: C-C in CCC=C[N+](=O)[O-] 312, H-H in hydrogen, [H][H] 435